**Computed tautomers (isolated molecules, 298.15 K, machine-learned potential, ±0.02 eV)**

tautomer A	tautomer B	ΔH (A to B) (eV)	ΔG (A to B) (eV)	B at equilibrium (%)
O=C(Br)Cc1ccccc1	OC(Br)=Cc1ccccc1	0.711	0.703	<1
O=C(CB(O)O)Oc1ccccc1	OB(O)C=C(O)Oc1ccccc1	0.736	0.750	<1
O=C(CB(O)O)c1ccc([N+](=O)[O-])cc1	O=[N+]([O-])c1ccc(C(O)=CB(O)O)cc1	0.232	0.245	<1
O=C(CC(F)(F)F)c1ccc(C(F)(F)F)cc1	OC(=CC(F)(F)F)c1ccc(C(F)(F)F)cc1	0.341	0.342	<1
O=C(CC(F)F)Oc1ccccc1	OC(=CC(F)F)Oc1ccccc1	0.944	0.935	<1
O=C(CC(F)F)c1ccc(C(F)(F)F)cc1	OC(=CC(F)F)c1ccc(C(F)(F)F)cc1	0.419	0.432	<1
O=C(CC(F)F)c1ccc(F)cc1	OC(=CC(F)F)c1ccc(F)cc1	0.466	0.477	<1
O=C(CC1CC1)C(F)(F)F	OC(=CC1CC1)C(F)(F)F	0.226	0.232	<1
O=C(CC1CCC1)c1ccc([N+](=O)[O-])cc1	O=[N+]([O-])c1ccc(C(O)=CC2CCC2)cc1	0.406	0.398	<1
O=C(CC1CCC1)c1ccncc1	OC(=CC1CCC1)c1ccncc1	0.407	0.400	<1
O=C(CCF)C1CCC1	OC(=CCF)C1CCC1	0.416	0.428	<1
O=C(CCF)C1CCC1	OC(CCF)=C1CCC1	0.480	0.471	<1
O=C(CCO)CC(F)(F)F	OCCC(O)=CC(F)(F)F	0.423	0.433	<1
O=C(CCO)CC(F)(F)F	OCC=C(O)CC(F)(F)F	0.356	0.361	<1